Computed conformers of N#CC[C@H]1CC[C@@H](S)C1 (gas phase, atoms numbered as in the SMILES, hydrogens last, ±0.1 kcal/mol)

{"conformer": "1", "shape": "C2-C3-C4-C5 -60°; C6-C7-S8-H18 59°", "delta_e_kcal_per_mol": 0.00}
{"conformer": "2", "shape": "C2-C3-C4-C5 178°; C6-C7-S8-H18 -62°", "delta_e_kcal_per_mol": 0.39}
{"conformer": "3", "shape": "C2-C3-C4-C5 180°; C6-C7-S8-H18 -64°", "delta_e_kcal_per_mol": 0.39}
{"conformer": "4", "shape": "C2-C3-C4-C5 -60°; C6-C7-S8-H18 -180°", "delta_e_kcal_per_mol": 0.41}
{"conformer": "5", "shape": "C2-C3-C4-C5 62°; C6-C7-S8-H18 -176°", "delta_e_kcal_per_mol": 0.54}